# Reaction energies, calculated (gas phase, 298.15 K, machine-learned potential, ±3 kJ/mol)

reaction: type; ΔH (kJ/mol)
- COCC(CO)C(Br)CBr -> C=CC(CO)COC + BrBr: reverse of the addition of bromine to the C=C bond; 121.2
- C=CC(CO)COCCl + Cl -> C=CC(CO)COC + ClCl: reverse of the chlorination of a saturated carbon; 134.5
- O=P(O)(O)OCC(O)(Cl)Br + Cl -> O=P(O)(O)OCC(O)Br + ClCl: reverse of the chlorination of a saturated carbon; 111.6
- CC(O)Br + COP(=O)(O)O -> O=P(O)(O)OCC(O)Br + C: reverse of the exchange of groups with methane; -30.1
- CC(=O)O + CC(O)CCC#N -> CC(=O)OC(C)CCC#N + O: reverse of the hydrolysis of the C(=O)-O bond; -14.0
- CC(=O)OC(C)CCC(N)=O -> CC(=O)OC(C)CCC#N + O: reverse of the addition of water to the C≡N bond; 79.6
- O=C(Br)COC(=O)CCl + Cl -> CC(=O)OCC(=O)Br + ClCl: reverse of the chlorination of a saturated carbon; 92.7
- CC(=O)O + O=C(Br)CO -> CC(=O)OCC(=O)Br + O: reverse of the hydrolysis of the C(=O)-O bond; -9.5